Computed conformers (gas phase, atoms numbered as in the SMILES, hydrogens last, machine-learned potential, ±0.4 kJ/mol)

O[C@@H]1CCC=C[C@H]1C(F)F

{"conformer": "1", "shape": "H11-O1-C2-C3 175°; C6-C7-C8-F9 -63°", "relative_energy_kj_per_mol": 0.0}
{"conformer": "2", "shape": "H11-O1-C2-C3 178°; C6-C7-C8-F9 -177°", "relative_energy_kj_per_mol": 2.9}
{"conformer": "3", "shape": "H11-O1-C2-C3 71°; C6-C7-C8-F9 -177°", "relative_energy_kj_per_mol": 6.7}
{"conformer": "4", "shape": "H11-O1-C2-C3 -58°; C6-C7-C8-F9 71°", "relative_energy_kj_per_mol": 10.1}
{"conformer": "5", "shape": "H11-O1-C2-C3 -60°; C6-C7-C8-F9 -173°", "relative_energy_kj_per_mol": 13.0}

O[C@@H]1CCC=C[C@@H]1CCl

{"conformer": "1", "shape": "H10-O1-C2-C3 -159°; C6-C7-C8-Cl9 -180°", "relative_energy_kj_per_mol": 0.0}
{"conformer": "2", "shape": "H10-O1-C2-C3 -67°; C6-C7-C8-Cl9 171°", "relative_energy_kj_per_mol": 3.9}
{"conformer": "3", "shape": "H10-O1-C2-C3 -60°; C6-C7-C8-Cl9 62°", "relative_energy_kj_per_mol": 6.0}
{"conformer": "4", "shape": "H10-O1-C2-C3 161°; C6-C7-C8-Cl9 151°", "relative_energy_kj_per_mol": 7.8}
{"conformer": "5", "shape": "H10-O1-C2-C3 49°; C6-C7-C8-Cl9 -68°", "relative_energy_kj_per_mol": 8.4}

O[C@@H]1CCC=C[C@H]1CCl

{"conformer": "1", "shape": "H10-O1-C2-C3 -64°; C6-C7-C8-Cl9 60°", "relative_energy_kj_per_mol": 0.0}
{"conformer": "2", "shape": "H10-O1-C2-C3 -57°; C6-C7-C8-Cl9 -65°", "relative_energy_kj_per_mol": 1.3}
{"conformer": "3", "shape": "H10-O1-C2-C3 -151°; C6-C7-C8-Cl9 65°", "relative_energy_kj_per_mol": 3.0}
{"conformer": "4", "shape": "H10-O1-C2-C3 -177°; C6-C7-C8-Cl9 -168°", "relative_energy_kj_per_mol": 4.6}
{"conformer": "5", "shape": "H10-O1-C2-C3 -163°; C6-C7-C8-Cl9 -65°", "relative_energy_kj_per_mol": 6.8}

O[C@@H]1CCC=C[C@H]1c1ccc(Cl)cc1

{"conformer": "1", "shape": "H15-O1-C2-C3 180°; C6-C7-C8-C9 46°", "relative_energy_kj_per_mol": 0.0}
{"conformer": "2", "shape": "H15-O1-C2-C3 69°; C6-C7-C8-C9 27°", "relative_energy_kj_per_mol": 4.8}
{"conformer": "3", "shape": "H15-O1-C2-C3 -65°; C6-C7-C8-C9 43°", "relative_energy_kj_per_mol": 5.5}
{"conformer": "4", "shape": "H15-O1-C2-C3 55°; C6-C7-C8-C9 48°", "relative_energy_kj_per_mol": 8.6}

O[C@@H]1CCC=C[C@H]1c1ccc(F)cc1

{"conformer": "1", "shape": "H15-O1-C2-C3 178°; C6-C7-C8-C9 47°", "relative_energy_kj_per_mol": 0.0}
{"conformer": "2", "shape": "H15-O1-C2-C3 70°; C6-C7-C8-C9 -155°", "relative_energy_kj_per_mol": 4.9}
{"conformer": "3", "shape": "H15-O1-C2-C3 -65°; C6-C7-C8-C9 -138°", "relative_energy_kj_per_mol": 5.8}
{"conformer": "4", "shape": "H15-O1-C2-C3 -57°; C6-C7-C8-C9 31°", "relative_energy_kj_per_mol": 8.7}
{"conformer": "5", "shape": "H15-O1-C2-C3 55°; C6-C7-C8-C9 48°", "relative_energy_kj_per_mol": 8.9}

O[C@@H]1CCC=C[C@@H]1c1ccncc1

{"conformer": "1", "shape": "H14-O1-C2-C3 178°; C6-C7-C8-C9 147°", "relative_energy_kj_per_mol": 0.0}
{"conformer": "2", "shape": "H14-O1-C2-C3 63°; C6-C7-C8-C9 -32°", "relative_energy_kj_per_mol": 0.2}
{"conformer": "3", "shape": "H14-O1-C2-C3 -55°; C6-C7-C8-C9 -31°", "relative_energy_kj_per_mol": 5.7}
{"conformer": "4", "shape": "H14-O1-C2-C3 70°; C6-C7-C8-C9 150°", "relative_energy_kj_per_mol": 6.4}
{"conformer": "5", "shape": "H14-O1-C2-C3 -179°; C6-C7-C8-C9 -35°", "relative_energy_kj_per_mol": 8.2}